Calculated bond strengths (isolated molecules, 298.15 K, from a machine-learned potential, ±0.4 kcal/mol)

COC(=O)C=CCS

{"bond": "C-S", "radicals_formed": "[CH2]C=CC(=O)OC + [SH]", "bond_dissociation_enthalpy_kcal_per_mol": 58.2}
{"bond": "C-H", "radicals_formed": "COC(=O)C=C[CH]S + [H]", "bond_dissociation_enthalpy_kcal_per_mol": 79.7}
{"bond": "S-H", "radicals_formed": "COC(=O)C=CC[S] + [H]", "bond_dissociation_enthalpy_kcal_per_mol": 87.8}
{"bond": "C-O", "radicals_formed": "[CH3] + [O]C(=O)C=CCS", "bond_dissociation_enthalpy_kcal_per_mol": 88.0}
{"bond": "C-C", "radicals_formed": "[CH]=CC(=O)OC + [CH2]S", "bond_dissociation_enthalpy_kcal_per_mol": 96.7}
{"bond": "C-H", "radicals_formed": "[CH2]OC(=O)C=CCS + [H]", "bond_dissociation_enthalpy_kcal_per_mol": 99.0}
{"bond": "C-O", "radicals_formed": "C[O] + O=[C]C=CCS", "bond_dissociation_enthalpy_kcal_per_mol": 99.8}
{"bond": "C-C", "radicals_formed": "CO[C]=O + [CH]=CCS", "bond_dissociation_enthalpy_kcal_per_mol": 106.2}
{"bond": "C-H", "radicals_formed": "COC(=O)C=[C]CS + [H]", "bond_dissociation_enthalpy_kcal_per_mol": 108.8}
{"bond": "C-H", "radicals_formed": "COC(=O)[C]=CCS + [H]", "bond_dissociation_enthalpy_kcal_per_mol": 112.4}

C=CCOCC=O

{"bond": "C-O", "radicals_formed": "[CH2]C=C + [O]CC=O", "bond_dissociation_enthalpy_kcal_per_mol": 70.8}
{"bond": "C-O", "radicals_formed": "C=CC[O] + [CH2]C=O", "bond_dissociation_enthalpy_kcal_per_mol": 77.0}
{"bond": "C-C", "radicals_formed": "[CH2]OCC=C + [CH]=O", "bond_dissociation_enthalpy_kcal_per_mol": 78.5}
{"bond": "C-H", "radicals_formed": "C=C[CH]OCC=O + [H]", "bond_dissociation_enthalpy_kcal_per_mol": 81.5}
{"bond": "C-H", "radicals_formed": "C=CCO[CH]C=O + [H]", "bond_dissociation_enthalpy_kcal_per_mol": 82.8}
{"bond": "C-H", "radicals_formed": "C=CCOC[C]=O + [H]", "bond_dissociation_enthalpy_kcal_per_mol": 88.6}
{"bond": "C-C", "radicals_formed": "[CH]=C + [CH2]OCC=O", "bond_dissociation_enthalpy_kcal_per_mol": 97.2}
{"bond": "C-H", "radicals_formed": "C=[C]COCC=O + [H]", "bond_dissociation_enthalpy_kcal_per_mol": 109.5}
{"bond": "C-H", "radicals_formed": "[CH]=CCOCC=O + [H]", "bond_dissociation_enthalpy_kcal_per_mol": 111.6}